Geometry, calculated (gas phase, Å, at the energy minimum)

CC(C)[C@H]1NCC[C@H]1[Si](C)(C)C, C10H23NSi:

Rotational constants (GHz): 1.001, 0.676, 0.520

35
CC(C)[C@H]1NCC[C@H]1[Si](C)(C)C C10H23NSi
H 1.72 0.29 -3.14
H 1.40 -2.74 1.61
C 1.35 -1.92 0.89
H 0.98 3.53 1.66
C -0.58 -0.19 -0.87
H -1.34 -3.81 0.59
C 0.01 -0.68 -2.21
N 1.55 0.73 -1.05
H 0.81 3.73 -0.09
H -0.53 -0.21 -3.04
H -1.63 3.00 0.25
H 1.88 -1.06 1.29
H 0.46 1.09 1.41
H -2.40 -0.86 1.84
H 2.13 1.53 -1.27
C -1.35 -1.07 2.04
H -0.71 -3.51 -1.02
H -2.00 1.42 0.94
H -0.22 1.84 -1.44
H -1.31 -1.91 2.73
C 0.19 1.13 -0.70
C 1.06 3.01 0.70
Si -0.42 -1.52 0.48
C -1.30 2.25 0.97
H 1.90 -2.24 -0.00
H -2.27 -2.84 -0.54
C 0.13 1.81 0.66
H 2.11 2.72 0.58
C 1.47 -0.20 -2.20
H -0.06 -1.76 -2.36
H 2.17 -1.02 -2.05
H -1.65 0.00 -0.99
H -1.35 2.71 1.96
H -0.93 -0.20 2.56
C -1.26 -3.06 -0.19

NC(=O)c1nnc(N(/C=N\O)C[C@]23CCC[C@@H]2CCOC3)o1, C13H19N5O4:

Rotational constants (GHz): 0.462, 0.230, 0.177

41
NC(=O)c1nnc(N(/C=N\O)C[C@]23CCC[C@@H]2CCOC3)o1 C13H19N5O4
C -0.29 -1.30 0.22
H -0.46 5.97 -2.28
H -0.44 0.99 3.33
H 0.58 -4.48 0.23
H 1.04 -3.54 -1.90
N 0.66 0.64 1.57
C 0.86 -3.43 0.30
H 0.68 -0.09 -2.20
C 0.32 0.36 2.90
C -0.16 -1.84 -1.21
H -2.35 -0.51 -2.25
H 1.80 -3.39 0.86
O 1.89 -1.22 3.12
H 1.74 -1.02 0.95
O -1.58 0.54 -0.65
N -0.63 3.79 0.83
H -2.43 -1.21 0.06
C -1.46 0.09 -2.00
H -1.79 -0.07 1.25
H -0.25 -1.15 -3.26
O 0.63 2.25 -0.11
C -0.24 -2.60 1.02
H -1.20 -3.11 0.94
H -1.47 0.99 -2.61
C -0.20 -0.74 -2.25
N -0.44 5.42 -1.44
C 1.03 -2.79 -1.11
C 0.14 4.20 -1.50
C 0.93 -0.41 0.57
C 0.23 1.86 1.12
H -1.05 -2.46 -1.36
H -0.02 -2.46 2.08
H 2.18 -1.77 3.85
C -1.60 -0.52 0.28
H 1.97 -2.24 -1.18
H -0.94 5.70 -0.62
C 0.02 3.45 -0.22
O 0.71 3.73 -2.46
N 0.83 -0.50 3.69
N -0.50 2.73 1.74
H 1.29 0.12 -0.31